Computed tautomeric equilibria (gas phase, 298.15 K, machine-learned potential, ±1.7 kJ/mol)

| tautomer A | tautomer B | ΔH (A to B) (kJ/mol) | ΔG (A to B) (kJ/mol) |
| --- | --- | --- | --- |
| COCOC(O)=CC=O | COCOC(=O)CC=O | -17 | -21 |
| COCOC(=O)C=CO | COCOC(=O)CC=O | 14 | 10 |
| COCOC(O)=CCO | COCOC(=O)CCO | -109 | -106 |
| COCOC(O)=CF | COCOC(=O)CF | -111 | -112 |
| COCOC(O)C=O | COCOC(=O)CO | -74 | -75 |
| COCOC(O)=CO | COCOC(=O)CO | -103 | -105 |
| COCOC(O)=CS | COCOC(=O)CS | -78 | -81 |
| COCOC(O)C=S | COCOC(=O)CS | -106 | -111 |
| COCOC(O)=CSC | COCOC(=O)CSC | -88 | -89 |
| COOC=C(O)OCS | COOCC(=O)OCS | -100 | -97 |
| CS(=O)COC(O)=CN | CS(=O)COC(=O)CN | -83 | -89 |
| CS(=O)COC(O)C=N | CS(=O)COC(=O)CN | -77 | -82 |